Geometry (computed, isolated molecules, Å, at the energy minimum):

41
C13H22N2O4
N 0.908 -1.662 -0.788
C 0.308 2.970 4.443
C 0.534 0.122 0.796
C 0.142 -0.452 -0.554
C -1.369 3.343 0.427
H 0.310 -0.591 1.593
H 1.819 -4.094 -0.874
H -0.484 3.130 5.164
O 1.693 2.323 2.328
C -2.320 2.335 1.089
C -0.529 1.793 -1.380
H -1.078 -4.753 -1.836
H -1.023 4.076 1.155
H -0.912 -0.735 -0.544
H 0.111 0.138 -2.615
H -2.731 2.712 2.024
C 0.512 2.074 2.308
N -0.322 -5.422 -1.772
C -0.214 2.456 -0.041
C 0.520 -2.595 -1.690
C 0.798 -4.929 -2.570
H 2.331 -3.423 -2.425
H -0.425 2.536 -2.172
H 0.764 3.912 4.151
C 0.353 0.584 -1.651
H -0.666 -6.291 -2.156
O -0.514 -2.487 -2.333
O -0.322 2.351 3.313
H 0.735 2.991 -0.096
H 1.408 0.876 -1.667
H 1.074 2.316 4.850
H 1.772 -1.798 -0.294
H 0.505 -4.602 -3.572
O -1.547 1.157 1.356
H 1.608 0.323 0.810
H -1.841 3.877 -0.396
H -1.574 1.471 -1.386
C -0.185 1.429 1.104
C 1.466 -3.770 -1.854
H 1.524 -5.734 -2.681
H -3.139 2.044 0.433
SMILES: COC(=O)[C@]12C[C@H](NC(=O)CCN)CC[C@H]1CCO2